Calculated geometry and vibrations (isolated molecules, Å, at the energy minimum)

C[C@@]1(C#N)[C@@H](/C(Br)=C(/F)C(F)(F)F)N[C@H]1S(N)(=O)=O, C8H8BrF4N3O2S:

Vibrational wavenumbers, cm⁻¹: 12, 23, 33, 46, 76, 90, 105, 129, 146, 163, 186, 217, 229, 238, 247, 271, 280, 287, 307, 324, 361, 388, 416, 434, 472, 495, 518, 547, 556, 578, 588, 611, 629, 673, 690, 703, 713, 822, 862, 899, 914, 952, 961, 1048, 1080, 1084, 1138, 1164, 1173, 1180, 1195, 1205, 1215, 1227, 1239, 1301, 1329, 1369, 1384, 1410, 1420, 1428, 1498, 1508, 1587, 1712, 2289, 3055, 3072, 3102, 3134, 3165, 3537, 3574, 3654
Zero-point energy: 459 kJ/mol
Entropy at 298.15 K (vibrations below 60 cm^-1 counted as 60): 601.0 J/(mol K)
Rotational constants (GHz): 0.433, 0.208, 0.157

27
C[C@@]1(C#N)[C@@H](/C(Br)=C(/F)C(F)(F)F)N[C@H]1S(N)(=O)=O
C -0.7280 2.8929 0.3143
N 0.9845 -2.9735 -2.4678
Br 0.7845 2.1968 -1.8748
C -0.0561 -1.5085 -0.5376
O 1.8590 -3.1911 -0.1407
H -0.7009 -2.3683 -0.3503
C -0.0128 -0.5139 0.6647
C -0.7861 -1.0226 1.7941
F -0.9378 3.4551 2.5601
H 1.8948 0.4319 0.2983
O 2.3783 -1.1625 -1.5014
N -0.5822 -0.4660 -1.3991
H -1.3645 -0.7167 -1.9851
H -1.9046 0.4321 0.0339
H 1.4201 -2.5935 -3.2953
C -0.8607 0.4306 -0.2704
C -0.3933 1.8553 -0.4564
C 1.3319 0.0226 1.1319
H 1.0749 -3.9762 -2.3892
F -1.9959 1.6998 1.9021
C -1.6018 2.9177 1.5391
H 1.9133 -0.7771 1.5870
N -1.4174 -1.4358 2.6708
F -2.6890 3.6587 1.3299
S 1.4923 -2.2072 -1.1086
H 1.1673 0.8001 1.8765
F -0.2699 4.1191 0.0738

C[C@@]1(C#N)[C@H](/C(Br)=C(\F)C(F)(F)F)N[C@@H]1S(N)(=O)=O, C8H8BrF4N3O2S:

Vibrational wavenumbers, cm⁻¹: 14, 24, 30, 52, 73, 97, 103, 124, 142, 163, 175, 210, 221, 227, 250, 256, 286, 292, 325, 340, 352, 403, 440, 454, 460, 488, 522, 530, 566, 578, 612, 630, 649, 661, 702, 708, 733, 812, 860, 895, 928, 954, 1011, 1053, 1066, 1099, 1128, 1143, 1161, 1181, 1198, 1209, 1213, 1247, 1252, 1302, 1322, 1363, 1383, 1400, 1419, 1425, 1498, 1504, 1600, 1712, 2288, 3047, 3049, 3052, 3135, 3139, 3523, 3560, 3639
Zero-point energy: 459 kJ/mol
Entropy at 298.15 K (vibrations below 60 cm^-1 counted as 60): 600.6 J/(mol K)
Rotational constants (GHz): 0.573, 0.177, 0.159

27
C[C@@]1(C#N)[C@H](/C(Br)=C(\F)C(F)(F)F)N[C@@H]1S(N)(=O)=O
H 1.8467 1.5064 -2.0555
F -0.8635 -4.5079 1.1427
F -1.4408 -3.9583 -0.8559
S -0.7289 3.1027 0.3396
H 0.4685 0.8931 2.4537
C 1.8762 0.6710 -1.3583
C 0.4496 1.7688 0.5290
O -0.6616 3.8050 1.5784
C -0.5591 0.4537 -1.3929
C 0.5871 -0.3192 0.7112
H 2.7383 0.7873 -0.7040
H -2.3916 1.9806 -0.6355
F 0.4524 -4.9197 -0.5083
H -2.4716 1.9303 1.0577
N -1.4739 0.2814 -2.0796
C 0.6035 0.6429 -0.5305
H 1.9846 -0.2542 -1.9215
C -0.2435 -1.5696 0.6505
N 0.0683 0.7795 1.5331
C 0.2695 -2.6948 0.1552
H 1.6171 -0.6008 0.9403
Br -2.0204 -1.4982 1.2227
F 1.5408 -2.6944 -0.2680
H 1.4042 2.2770 0.6893
O -0.4339 3.7189 -0.9115
N -2.2075 2.4573 0.2370
C -0.4103 -4.0387 -0.0187